**Bond dissociation enthalpies (computed, isolated molecules, 298.15 K, ±1.9 kJ/mol)**

C1CC2COCC2N1:

bond: radicals formed; bond dissociation enthalpy (kJ/mol)
C-H: [CH]1CC2COCC2N1 + [H]; 385
N-H: C1CC2COCC2[N]1 + [H]; 391
C-H: C1CC2COC[C]2N1 + [H]; 396
C-H: [CH]1OCC2NCCC12 + [H]; 397
C-H: [CH]1OCC2CCNC12 + [H]; 399
C-H: [CH]1CNC2COCC12 + [H]; 413
C-H: C1C[C]2COCC2N1 + [H]; 422

C=CC=C(C(=O)B(O)O)N(C)C:

C-N: C=CC=C([N]C)C(=O)B(O)O + [CH3]; 258
C-C: C=CC=[C]N(C)C + O=[C]B(O)O; 357
C-N: C=CC=[C]C(=O)B(O)O + C[N]C; 377
C-H: C=[C]C=C(C(=O)B(O)O)N(C)C + [H]; 382
C-H: [CH2]N(C)C(=CC=C)C(=O)B(O)O + [H]; 382
C-B: C=CC=C([C]=O)N(C)C + O[B]O; 387
C-H: C=C[C]=C(C(=O)B(O)O)N(C)C + [H]; 427
O-H: C=CC=C(C(=O)B([O])O)N(C)C + [H]; 450
C-H: [CH]=CC=C(C(=O)B(O)O)N(C)C + [H]; 468
C-C: [CH]=C + [CH]=C(C(=O)B(O)O)N(C)C; 487
B-O: C=CC=C(C(=O)[B]O)N(C)C + [OH]; 637

CSCN=CCCN:

C-S: C[S] + [CH2]N=CCCN; 256
C-N: [CH2]SC + [N]=CCCN; 281
C-C: [CH2]C=NCSC + [CH2]N; 300
C-S: [CH3] + NCCC=NC[S]; 312
C-H: CS[CH]N=CCCN + [H]; 344
C-N: [CH2]CC=NCSC + [NH2]; 361
C-H: CSCN=C[CH]CN + [H]; 368
C-H: CSCN=CC[CH]N + [H]; 380
C-C: [CH]=NCSC + [CH2]CN; 385
C-H: [CH2]SCN=CCCN + [H]; 392
C-H: CSCN=[C]CCN + [H]; 405
N-H: CSCN=CCC[NH] + [H]; 421